**Reaction energies (calculated, gas phase, 298.15 K, ±0.03 eV)**

reaction: type, heat of reaction (eV), ΔG (eV), log10 K
C#CC1CCCC1N(C)C + ClCl ⇌ C#CC1CCCC1(Cl)N(C)C + Cl: chlorination of a saturated carbon, -1.589, -1.578, 26.7
C#CC1CCCC1N(C)C + [H][H] ⇌ C=CC1CCCC1N(C)C: hydrogenation of the C#C bond to C=C, -1.714, -1.326, 22.4
C#CC1CCCC1N(C)C + ClCl ⇌ C#CC1CC(Cl)CC1N(C)C + Cl: chlorination of a saturated carbon, -1.340, -1.319, 22.3
C#CC1CCCC1N(C)C + C ⇌ C#C + CC1CCCC1N(C)C: exchange of groups with methane, 0.328, 0.341, -5.8
C#CC1CCCC1OC(C)=O + O ⇌ C#CC1CCCC1O + CC(=O)O: hydrolysis of the C(=O)-O bond, 0.102, 0.040, -0.7
C#CC1CCCC1OC(C)=O + ClCl ⇌ C#CC1CCCC1(Cl)OC(C)=O + Cl: chlorination of a saturated carbon, -1.277, -1.226, 20.7
C#CC1CCCC1OC(C)=O + C ⇌ C#CC1CCCC1OC=O + CC: exchange of groups with methane, 0.464, 0.446, -7.5
C#CC1CCCC1OC(C)=O + [H][H] ⇌ C=CC1CCCC1OC(C)=O: hydrogenation of the C#C bond to C=C, -1.749, -1.375, 23.2
C#CC1CCCC1OC(C)=O + ClCl ⇌ C#CC1C(Cl)CCC1OC(C)=O + Cl: chlorination of a saturated carbon, -1.300, -1.250, 21.1
C#CC1CCCC1OC(C)=O + C ⇌ C#C + CC(=O)OC1CCCC1C: exchange of groups with methane, 0.266, 0.284, -4.8
C#CC1CCCC1S(C)(=O)=O + C ⇌ C#C + CC1CCCC1S(C)(=O)=O: exchange of groups with methane, 0.283, 0.288, -4.9
C#CC1CCCC1S(C)(=O)=O + ClCl ⇌ C#CC1CC(Cl)CC1S(C)(=O)=O + Cl: chlorination of a saturated carbon, -1.290, -1.266, 21.4
C#CC1CCCC1S(C)(=O)=O + [H][H] ⇌ C=CC1CCCC1S(C)(=O)=O: hydrogenation of the C#C bond to C=C, -1.759, -1.369, 23.1
C#CC1CCCC1S(C)(=O)=O + ClCl ⇌ C#CC1(Cl)CCCC1S(C)(=O)=O + Cl: chlorination of a saturated carbon, -1.077, -1.038, 17.5
C#CC1CCCC1[N+](=O)[O-] + 3 [H][H] ⇌ C#CC1CCCC1N + 2 O: reduction of the nitro group with hydrogen, -4.521, -4.376, 74.0
C#CC1CCCC1[N+](=O)[O-] + ClCl ⇌ C#CC1CCC(Cl)C1[N+](=O)[O-] + Cl: chlorination of a saturated carbon, -1.203, -1.170, 19.8
C#CC1CCCC1[N+](=O)[O-] + C ⇌ C#C + CC1CCCC1[N+](=O)[O-]: exchange of groups with methane, 0.223, 0.224, -3.8
C#CC1CCCC1[N+](=O)[O-] + [H][H] ⇌ C=CC1CCCC1[N+](=O)[O-]: hydrogenation of the C#C bond to C=C, -1.791, -1.411, 23.8
C#CC1CCCC1[N+](=O)[O-] + ClCl ⇌ C#CC1(Cl)CCCC1[N+](=O)[O-] + Cl: chlorination of a saturated carbon, -1.166, -1.135, 19.2